Bond dissociation enthalpy by substituent, calculated (gas phase, 298.15 K, machine-learned potential, ±2 kJ/mol):

| substituent | molecule | product | bond dissociation enthalpy (kJ/mol) |
| --- | --- | --- | --- |
| methoxy | COCS(=O)(=O)NCOC(C)=O | COCS(=O)(=O)N[CH]OC(C)=O + [H] | 422.4 |
| formyl | CC(=O)OCNS(=O)(=O)CC=O | CC(=O)O[CH]NS(=O)(=O)CC=O + [H] | 421.5 |
| fluoro | CC(=O)OCNS(=O)(=O)CF | CC(=O)O[CH]NS(=O)(=O)CF + [H] | 417.6 |
| chloro | CC(=O)OCNS(=O)(=O)CCl | CC(=O)O[CH]NS(=O)(=O)CCl + [H] | 417.9 |
| methoxycarbonyl | COC(=O)CS(=O)(=O)NCOC(C)=O | COC(=O)CS(=O)(=O)N[CH]OC(C)=O + [H] | 409.3 |
| cyano | CC(=O)OCNS(=O)(=O)CC#N | CC(=O)O[CH]NS(=O)(=O)CC#N + [H] | 427.8 |
| nitro | CC(=O)OCNS(=O)(=O)C[N+](=O)[O-] | CC(=O)O[CH]NS(=O)(=O)C[N+](=O)[O-] + [H] | 417.0 |
| bromo | CC(=O)OCNS(=O)(=O)CBr | CC(=O)O[CH]NS(=O)(=O)CBr + [H] | 415.5 |
| carboxy | CC(=O)OCNS(=O)(=O)CC(=O)O | CC(=O)O[CH]NS(=O)(=O)CC(=O)O + [H] | 426.4 |
| acetamido | CC(=O)NCS(=O)(=O)NCOC(C)=O | CC(=O)NCS(=O)(=O)N[CH]OC(C)=O + [H] | 414.4 |
| ethyl | CCCS(=O)(=O)NCOC(C)=O | CCCS(=O)(=O)N[CH]OC(C)=O + [H] | 418.8 |
| acetyl | CC(=O)CS(=O)(=O)NCOC(C)=O | CC(=O)CS(=O)(=O)N[CH]OC(C)=O + [H] | 413.9 |
| methylsulfonyl | CC(=O)OCNS(=O)(=O)CS(C)(=O)=O | CC(=O)O[CH]NS(=O)(=O)CS(C)(=O)=O + [H] | 422.5 |
| cyclopropyl | CC(=O)OCNS(=O)(=O)CC1CC1 | CC(=O)O[CH]NS(=O)(=O)CC1CC1 + [H] | 415.1 |
| vinyl | C=CCS(=O)(=O)NCOC(C)=O | C=CCS(=O)(=O)N[CH]OC(C)=O + [H] | 412.6 |
| methylthio | CSCS(=O)(=O)NCOC(C)=O | CSCS(=O)(=O)N[CH]OC(C)=O + [H] | 427.2 |
| amino | CC(=O)OCNS(=O)(=O)CN | CC(=O)O[CH]NS(=O)(=O)CN + [H] | 421.1 |
| dimethylamino | CC(=O)OCNS(=O)(=O)CN(C)C | CC(=O)O[CH]NS(=O)(=O)CN(C)C + [H] | 417.7 |
| ethynyl | C#CCS(=O)(=O)NCOC(C)=O | C#CCS(=O)(=O)N[CH]OC(C)=O + [H] | 427.4 |
| aminomethyl | CC(=O)OCNS(=O)(=O)CCN | CC(=O)O[CH]NS(=O)(=O)CCN + [H] | 410.2 |
| methyl | CCS(=O)(=O)NCOC(C)=O | CCS(=O)(=O)N[CH]OC(C)=O + [H] | 416.2 |
| mercapto | CC(=O)OCNS(=O)(=O)CS | CC(=O)O[CH]NS(=O)(=O)CS + [H] | 413.7 |
| carbamoyl | CC(=O)OCNS(=O)(=O)CC(N)=O | CC(=O)O[CH]NS(=O)(=O)CC(N)=O + [H] | 415.1 |
| trifluoromethyl | CC(=O)OCNS(=O)(=O)CC(F)(F)F | CC(=O)O[CH]NS(=O)(=O)CC(F)(F)F + [H] | 411.8 |
| tert-butyl | CC(=O)OCNS(=O)(=O)CC(C)(C)C | CC(=O)O[CH]NS(=O)(=O)CC(C)(C)C + [H] | 418.4 |
| phenyl | CC(=O)OCNS(=O)(=O)Cc1ccccc1 | CC(=O)O[CH]NS(=O)(=O)Cc1ccccc1 + [H] | 415.8 |
| isopropyl | CC(=O)OCNS(=O)(=O)CC(C)C | CC(=O)O[CH]NS(=O)(=O)CC(C)C + [H] | 415.3 |
| acetoxy | CC(=O)OCNS(=O)(=O)COC(C)=O | CC(=O)O[CH]NS(=O)(=O)COC(C)=O + [H] | 415.1 |
| H | CC(=O)OCNS(C)(=O)=O | CC(=O)O[CH]NS(C)(=O)=O + [H] | 415.2 |
| benzyl | CC(=O)OCNS(=O)(=O)CCc1ccccc1 | CC(=O)O[CH]NS(=O)(=O)CCc1ccccc1 + [H] | 419.7 |
| hydroxymethyl | CC(=O)OCNS(=O)(=O)CCO | CC(=O)O[CH]NS(=O)(=O)CCO + [H] | 415.5 |
| hydroxy | CC(=O)OCNS(=O)(=O)CO | CC(=O)O[CH]NS(=O)(=O)CO + [H] | 421.6 |

| substituent | molecule | product | bond dissociation enthalpy (kJ/mol) |
| --- | --- | --- | --- |
| fluoro | CC(C)C(CO)CF | [CH2]C(CF)C(C)C + [OH] | 392.9 |
| dimethylphosphino | CC(C)C(CO)CP(C)C | [CH2]C(CP(C)C)C(C)C + [OH] | 396.8 |
| acetoxy | CC(=O)OCC(CO)C(C)C | [CH2]C(COC(C)=O)C(C)C + [OH] | 404.3 |
| dimethylamino | CC(C)C(CO)CN(C)C | [CH2]C(CN(C)C)C(C)C + [OH] | 403.1 |
| 2-thienyl | CC(C)C(CO)Cc1cccs1 | [CH2]C(Cc1cccs1)C(C)C + [OH] | 392.4 |
| H | CC(C)C(C)CO | [CH2]C(C)C(C)C + [OH] | 392.0 |
| 4-cyanophenyl | CC(C)C(CO)Cc1ccc(C#N)cc1 | [CH2]C(Cc1ccc(C#N)cc1)C(C)C + [OH] | 391.8 |
| 4-methylphenyl | Cc1ccc(CC(CO)C(C)C)cc1 | [CH2]C(Cc1ccc(C)cc1)C(C)C + [OH] | 392.8 |
| acetamido | CC(=O)NCC(CO)C(C)C | [CH2]C(CNC(C)=O)C(C)C + [OH] | 409.6 |